## Computed conformers (gas phase, atoms numbered as in the SMILES, hydrogens last, ±0.4 kJ/mol)

### CCOc1nc(C(C)(C)C)ccc1O[C@H]1NCCC[C@H]1/C=N\O

| conformer | shape | ΔE (kJ/mol) |
| --- | --- | --- |
| 1 | C1-C2-O3-C4 -81°; C2-O3-C4-N5 -3°; N5-C6-C7-C8 179°; C12-C13-O14-C15 110°; C13-O14-C15-N16 153°; O14 on C15 equatorial; C21 on C20 axial | 0.0 |
| 2 | C1-C2-O3-C4 81°; C2-O3-C4-N5 1°; N5-C6-C7-C8 -179°; C12-C13-O14-C15 -123°; C13-O14-C15-N16 56°; O14 on C15 axial; C21 on C20 equatorial | 2.3 |
| 3 | C1-C2-O3-C4 179°; C2-O3-C4-N5 1°; N5-C6-C7-C8 2°; C12-C13-O14-C15 109°; C13-O14-C15-N16 160°; O14 on C15 equatorial; C21 on C20 axial | 3.8 |
| 4 | C1-C2-O3-C4 -179°; C2-O3-C4-N5 1°; N5-C6-C7-C8 -179°; C12-C13-O14-C15 6°; C13-O14-C15-N16 75°; O14 on C15 equatorial; C21 on C20 axial | 4.3 |
| 5 | C1-C2-O3-C4 178°; C2-O3-C4-N5 2°; N5-C6-C7-C8 -59°; C12-C13-O14-C15 -4°; C13-O14-C15-N16 164°; O14 on C15 equatorial; C21 on C20 axial | 6.1 |

### CCOc1nc(C(C)(C)C)ccc1O[C@H]1NCCC[C@@H]1/C=N\O

| conformer | shape | ΔE (kJ/mol) |
| --- | --- | --- |
| 1 | C1-C2-O3-C4 -80°; C2-O3-C4-N5 -4°; N5-C6-C7-C8 10°; C12-C13-O14-C15 -89°; C13-O14-C15-N16 -53°; O14 on C15 equatorial; C21 on C20 equatorial | 0.0 |
| 2 | C1-C2-O3-C4 -179°; C2-O3-C4-N5 -2°; N5-C6-C7-C8 58°; C12-C13-O14-C15 79°; C13-O14-C15-N16 64°; O14 on C15 equatorial; C21 on C20 equatorial | 1.6 |
| 3 | C1-C2-O3-C4 -179°; C2-O3-C4-N5 1°; N5-C6-C7-C8 -123°; C12-C13-O14-C15 -18°; C13-O14-C15-N16 81°; O14 on C15 equatorial; C21 on C20 equatorial | 4.8 |
| 4 | C1-C2-O3-C4 -85°; C2-O3-C4-N5 6°; N5-C6-C7-C8 -180°; C12-C13-O14-C15 -74°; C13-O14-C15-N16 166°; O14 on C15 equatorial; C21 on C20 equatorial | 5.2 |
| 5 | C1-C2-O3-C4 -81°; C2-O3-C4-N5 -2°; N5-C6-C7-C8 -2°; C12-C13-O14-C15 3°; C13-O14-C15-N16 76°; O14 on C15 equatorial; C21 on C20 equatorial | 6.4 |

### CCOc1nc(C(F)(F)F)n([C@H](O)[C@H](O)OC(=O)O)n1

| conformer | shape | ΔE (kJ/mol) |
| --- | --- | --- |
| 1 | C1-C2-O3-C4 -79°; C2-O3-C4-N5 -5°; N5-C6-C7-F8 -47°; C6-N11-C12-O13 -144°; N11-C12-O13-H27 -43°; hydrogen bond O13-H···N20 2.21 Å; hydrogen bond O15-H···O18 2.20 Å | 0.0 |
| 2 | C1-C2-O3-C4 -78°; C2-O3-C4-N5 -6°; N5-C6-C7-F8 -120°; C6-N11-C12-O13 -111°; N11-C12-O13-H27 -80°; hydrogen bond O13-H···O15 2.30 Å; hydrogen bond O15-H···N20 1.95 Å | 2.6 |
| 3 | C1-C2-O3-C4 -179°; C2-O3-C4-N5 179°; N5-C6-C7-F8 -122°; C6-N11-C12-O13 -110°; N11-C12-O13-H27 -75°; hydrogen bond O13-H···O18 2.24 Å | 5.5 |
| 4 | C1-C2-O3-C4 179°; C2-O3-C4-N5 -1°; N5-C6-C7-F8 -121°; C6-N11-C12-O13 -110°; N11-C12-O13-H27 -75°; hydrogen bond O13-H···O18 2.26 Å | 6.0 |
| 5 | C1-C2-O3-C4 -79°; C2-O3-C4-N5 -5°; N5-C6-C7-F8 119°; C6-N11-C12-O13 -110°; N11-C12-O13-H27 -75°; hydrogen bond O13-H···O18 2.27 Å | 7.0 |